Reaction thermochemistry, computed (isolated molecules, 298.15 K, ±0.017 to 0.04 eV)

reaction,heat of reaction (eV),ΔG (eV)
CC(Cl)CN[N+](=O)[O-] = CC=CN[N+](=O)[O-] + Cl,0.687,0.191
CC(O)CN[N+](=O)[O-] = CC=CN[N+](=O)[O-] + O,0.502,-0.005
C=CN[N+](=O)[O-] + CC = CC=CN[N+](=O)[O-] + C,-0.201,-0.179
CCC(Cl)N[N+](=O)[O-] = CC=CN[N+](=O)[O-] + Cl,0.625,0.131
CCC(O)N[N+](=O)[O-] = CC=CN[N+](=O)[O-] + O,0.640,0.116
CC(Br)C(Br)N[N+](=O)[O-] = CC=CN[N+](=O)[O-] + BrBr,1.192,0.663
CC1CC=CCC1N[N+](=O)[O-] = CC=CN[N+](=O)[O-] + C=CC=C,1.746,1.071
CCCN[N+](=O)[O-] = CC=CN[N+](=O)[O-] + [H][H],1.217,0.821
CC(Br)CON=O = CC=CON=O + Br,0.689,0.213
CC(O)CON=O = CC=CON=O + O,0.439,-0.061
CC(Cl)CON=O = CC=CON=O + Cl,0.604,0.130
CCC(Br)ON=O = CC=CON=O + Br,0.699,0.226
CCC(Cl)ON=O = CC=CON=O + Cl,0.648,0.175
CC=CO + O=NO = CC=CON=O + O,-0.146,-0.095
CCC(O)ON=O = CC=CON=O + O,0.662,0.164
O=NOC=CCCl + Cl = CC=CON=O + ClCl,1.160,1.136
CC=COP(=O)(O)OC + CO = CC=COP(=O)(OC)OC + O,-0.132,-0.086
COP(=O)(OC)OC=CCCl + Cl = CC=COP(=O)(OC)OC + ClCl,1.169,1.120
CC=COP(=O)(OC)OCCl + Cl = CC=COP(=O)(OC)OC + ClCl,1.245,1.192
CCC(Br)OP(=O)(OC)OC = CC=COP(=O)(OC)OC + Br,0.731,0.220
COP(=O)(OC)OCC(C)Br = CC=COP(=O)(OC)OC + Br,0.742,0.224
COP(=O)(OC)OC(Br)C(C)Br = CC=COP(=O)(OC)OC + BrBr,1.245,0.693
CC=CO + COP(=O)(O)OC = CC=COP(=O)(OC)OC + O,-0.008,0.065
C=COP(=O)(OC)OC + CC = CC=COP(=O)(OC)OC + C,-0.217,-0.188
C=COS(C)(=O)=O + CC = CC=COS(C)(=O)=O + C,-0.274,-0.225
CCC(O)OS(C)(=O)=O = CC=COS(C)(=O)=O + O,0.817,0.304
CC(Br)C(Br)OS(C)(=O)=O = CC=COS(C)(=O)=O + BrBr,1.141,0.615
CC(O)COS(C)(=O)=O = CC=COS(C)(=O)=O + O,0.528,0.004
CS(=O)(=O)OC=CCCl + Cl = CC=COS(C)(=O)=O + ClCl,1.142,1.114
CC=CO + CS(=O)(=O)O = CC=COS(C)(=O)=O + O,-0.058,0.021
CC(Cl)COS(C)(=O)=O = CC=COS(C)(=O)=O + Cl,0.648,0.163
CCCOS(C)(=O)=O = CC=COS(C)(=O)=O + [H][H],1.247,0.873
CC(O)CS = CC=CS + O,0.523,0.019
CCC(S)Cl = CC=CS + Cl,0.555,0.090
CC(Cl)CS = CC=CS + Cl,0.672,0.197
CC1CC=CCC1S = CC=CS + C=CC=C,1.729,1.066
CCC(O)S = CC=CS + O,0.475,-0.018
CC(Br)C(S)Br = CC=CS + BrBr,1.135,0.634
C=CS + CC = CC=CS + C,-0.205,-0.184
CCC(S)Br = CC=CS + Br,0.636,0.169
CC=Cc1ccc(C(F)(F)F)c([N+](=O)[O-])c1 + O = CC=Cc1ccc(C(F)(F)F)cc1 + O[N+](=O)[O-],0.976,0.899
CC(Br)Cc1ccc(C(F)(F)F)cc1 = CC=Cc1ccc(C(F)(F)F)cc1 + Br,0.653,0.160
CC(O)Cc1ccc(C(F)(F)F)cc1 = CC=Cc1ccc(C(F)(F)F)cc1 + O,0.395,-0.111
CCC(Br)c1ccc(C(F)(F)F)cc1 = CC=Cc1ccc(C(F)(F)F)cc1 + Br,0.597,0.107
CCC(Cl)c1ccc(C(F)(F)F)cc1 = CC=Cc1ccc(C(F)(F)F)cc1 + Cl,0.501,0.015
CC(Cl)Cc1ccc(C(F)(F)F)cc1 = CC=Cc1ccc(C(F)(F)F)cc1 + Cl,0.575,0.089
CC=Cc1ccc(C(F)(F)F)cc1[N+](=O)[O-] + O = CC=Cc1ccc(C(F)(F)F)cc1 + O[N+](=O)[O-],1.100,1.022
CC=Cc1ccc(C(F)(F)F)c(Cl)c1 + Cl = CC=Cc1ccc(C(F)(F)F)cc1 + ClCl,1.141,1.108
CC(Br)Cc1ccc([N+](=O)[O-])cc1 = CC=Cc1ccc([N+](=O)[O-])cc1 + Br,0.643,0.147
CC=Cc1ccc(N)cc1 + 2 O = CC=Cc1ccc([N+](=O)[O-])cc1 + 3 [H][H],4.707,4.569
CCC(Cl)c1ccc([N+](=O)[O-])cc1 = CC=Cc1ccc([N+](=O)[O-])cc1 + Cl,0.483,0.002
CCC(Br)c1ccc([N+](=O)[O-])cc1 = CC=Cc1ccc([N+](=O)[O-])cc1 + Br,0.580,0.094
CC=Cc1ccc([N+](=O)[O-])c([N+](=O)[O-])c1 + O = CC=Cc1ccc([N+](=O)[O-])cc1 + O[N+](=O)[O-],0.843,0.775
CC1CC=CCC1c1ccc([N+](=O)[O-])cc1 = CC=Cc1ccc([N+](=O)[O-])cc1 + C=CC=C,1.609,0.941
CC(O)Cc1ccc([N+](=O)[O-])cc1 = CC=Cc1ccc([N+](=O)[O-])cc1 + O,0.381,-0.120
CCC(O)c1ccc([N+](=O)[O-])cc1 = CC=Cc1ccc([N+](=O)[O-])cc1 + O,0.303,-0.193
CCC=CC(=O)OCCl + Cl = CCC=CC(=O)OC + ClCl,1.167,1.149
CCCC(Br)C(=O)OC = CCC=CC(=O)OC + Br,0.532,0.074
CC=CCC + COC=O = CCC=CC(=O)OC + C,-0.460,-0.360
CCC1CC=CCC1C(=O)OC = CCC=CC(=O)OC + C=CC=C,1.618,0.970
CCC(Cl)CC(=O)OC = CCC=CC(=O)OC + Cl,0.613,0.147
CCCC(O)C(=O)OC = CCC=CC(=O)OC + O,0.380,-0.106
COC(=O)C=CC(C)Cl + Cl = CCC=CC(=O)OC + ClCl,1.282,1.261
CCC(Br)CC(=O)OC = CCC=CC(=O)OC + Br,0.692,0.226